Calculated heats of reaction (gas phase, 298.15 K, ±0.7 kcal/mol):

reaction: heat of reaction (kcal/mol); ΔG (kcal/mol)
C=C(C)CC(=O)C(=O)C[Si](C)(C)C + [H][H] ⇌ CC(C)CC(=O)C(=O)C[Si](C)(C)C: -28.1; -19.4
C=C(C)CC(=O)C(=O)C[Si](C)(C)C + O ⇌ CC(C)(O)CC(=O)C(=O)C[Si](C)(C)C: -14.6; -2.3
C=C(C)CC(=O)C(=O)C[Si](C)(C)C + BrBr ⇌ CC(Br)(CBr)CC(=O)C(=O)C[Si](C)(C)C: -28.0; -15.4
C=C(C)CC(=O)C(=O)C[Si](C)(C)C + CN ⇌ C=C(C)CC(=NC)C(=O)C[Si](C)(C)C + O: -3.6; -1.8
C=C(C)CC(=O)C(=O)C[Si](C)(C)C + C=CC=C ⇌ CC1(CC(=O)C(=O)C[Si](C)(C)C)CC=CCC1: -37.1; -21.3
C=C(C)CC(=O)C(=O)C[Si](C)(C)C + CN ⇌ C=C(C)CC(=O)C(C[Si](C)(C)C)=NC + O: -2.5; -1.0
C=C(C)CC(=O)C(=O)C[Si](C)(C)C + Br ⇌ CC(CBr)CC(=O)C(=O)C[Si](C)(C)C: -15.1; -3.7
C=C(C)CC(=O)C(=O)C[Si](C)(C)C + O ⇌ C=C(C)CC(=O)C(O)(O)C[Si](C)(C)C: -3.0; 8.6
C=CCC(=O)C(=O)CBr + CO ⇌ C=CCC(=O)C(O)(CBr)OC: -15.3; -1.9
C=CCC(=O)C(=O)CBr + CN ⇌ C=CCC(=O)C(CBr)=NC + O: -6.1; -5.1
C=CCC(=O)C(=O)CBr + C#N ⇌ C=CCC(=O)C(O)(C#N)CBr: -14.8; -3.0
C=CCC(=O)C(=O)CBr + Br ⇌ CC(Br)CC(=O)C(=O)CBr: -19.4; -8.1
C=CCC(=O)C(=O)CBr + C ⇌ C=CCC=O + CC(=O)CBr: 4.1; 0.8
C=CCC(=O)C(=O)CBr + [H][H] ⇌ C=CCC(O)C(=O)CBr: -20.9; -11.4
C=CCC(=O)C(=O)CBr + Cl ⇌ CC(Cl)CC(=O)C(=O)CBr: -17.6; -6.5
C=CCC(=O)C(=O)CBr + [H][H] ⇌ CCCC(=O)C(=O)CBr: -31.3; -22.3